Conformers (computed, gas phase, atoms numbered as in the SMILES, hydrogens last, from a machine-learned potential, ±0.4 kJ/mol)

**CC(=O)C[C@](N)(C#N)Cc1ccncc1**

conformer,shape,energy above the lowest (kJ/mol)
1,C1-C2-C4-C5 169°; C2-C4-C5-N6 63°; C4-C5-N6-H21 177°; C4-C5-C9-C10 -177°; C5-C9-C10-C11 -85°; hydrogen bond N6-H···O3 2.16 Å,0.0
2,C1-C2-C4-C5 170°; C2-C4-C5-N6 62°; C4-C5-N6-H21 177°; C4-C5-C9-C10 55°; C5-C9-C10-C11 79°; hydrogen bond N6-H···O3 2.16 Å,2.1
3,C1-C2-C4-C5 174°; C2-C4-C5-N6 61°; C4-C5-N6-H21 177°; C4-C5-C9-C10 56°; C5-C9-C10-C11 -100°; hydrogen bond N6-H···O3 2.17 Å,2.2
4,C1-C2-C4-C5 -167°; C2-C4-C5-N6 -66°; C4-C5-N6-H21 67°; C4-C5-C9-C10 47°; C5-C9-C10-C11 78°; hydrogen bond N6-H···O3 2.24 Å,3.4

**CC(=O)C[C@](N)(C#N)[S@](C)=O**

conformer,shape,energy above the lowest (kJ/mol)
1,C1-C2-C4-C5 -165°; C2-C4-C5-N6 -61°; C4-C5-N6-H17 63°; C4-C5-S9-C10 155°; hydrogen bond N6-H···O3 2.15 Å,0.0
2,C1-C2-C4-C5 -145°; C2-C4-C5-N6 -60°; C4-C5-N6-H17 39°; C4-C5-S9-C10 154°; hydrogen bond N6-H···O3 2.13 Å,0.0
3,C1-C2-C4-C5 168°; C2-C4-C5-N6 63°; C4-C5-N6-H17 51°; C4-C5-S9-C10 161°,3.7
4,C1-C2-C4-C5 -180°; C2-C4-C5-N6 58°; C4-C5-N6-H17 178°; C4-C5-S9-C10 74°; hydrogen bond N6-H···O3 2.15 Å,5.5
5,C1-C2-C4-C5 -137°; C2-C4-C5-N6 -55°; C4-C5-N6-H17 171°; C4-C5-S9-C10 74°; hydrogen bond N6-H···O3 2.00 Å,5.9

**CC(=O)C[C@](N)(C#N)c1cccs1**

conformer,shape,energy above the lowest (kJ/mol)
1,C1-C2-C4-C5 165°; C2-C4-C5-N6 63°; C4-C5-N6-H19 178°; C4-C5-C9-C10 97°; hydrogen bond N6-H···O3 2.14 Å,0.0
2,C1-C2-C4-C5 165°; C2-C4-C5-N6 63°; C4-C5-N6-H19 178°; C4-C5-C9-C10 -90°; hydrogen bond N6-H···O3 2.14 Å,5.3
3,C1-C2-C4-C5 167°; C2-C4-C5-N6 180°; C4-C5-N6-H19 -63°; C4-C5-C9-C10 99°,11.9
4,C1-C2-C4-C5 -159°; C2-C4-C5-N6 -66°; C4-C5-N6-H19 -176°; C4-C5-C9-C10 58°; hydrogen bond N6-H···O3 2.15 Å,13.4

**CC(=O)C[C@](N)(Cl)C#N**

conformer,shape,energy above the lowest (kJ/mol)
1,C1-C2-C4-C5 157°; C2-C4-C5-N6 60°; C4-C5-N6-H15 178°; hydrogen bond N6-H···O3 2.07 Å,0.0
2,C1-C2-C4-C5 -167°; C2-C4-C5-N6 -63°; C4-C5-N6-H15 -179°; hydrogen bond N6-H···O3 2.13 Å,9.7
3,C1-C2-C4-C5 -64°; C2-C4-C5-N6 -47°; C4-C5-N6-H15 -51°,10.2
4,C1-C2-C4-C5 -166°; C2-C4-C5-N6 -177°; C4-C5-N6-H15 177°,16.7
5,C1-C2-C4-C5 -166°; C2-C4-C5-N6 -61°; C4-C5-N6-H15 -60°; hydrogen bond N6-H···O3 2.20 Å,21.3

**CC(=O)CC[C@](N)(C#N)C(F)F**

conformer,shape,energy above the lowest (kJ/mol)
1,C1-C2-C4-C5 160°; C2-C4-C5-C6 -82°; C4-C5-C6-N7 51°; C5-C6-N7-H20 56°; C5-C6-C10-F11 -63°,0.0
2,C1-C2-C4-C5 177°; C2-C4-C5-C6 -179°; C4-C5-C6-N7 63°; C5-C6-N7-H20 64°; C5-C6-C10-F11 -62°,1.5
3,C1-C2-C4-C5 166°; C2-C4-C5-C6 -61°; C4-C5-C6-N7 103°; C5-C6-N7-H20 -48°; C5-C6-C10-F11 -51°; hydrogen bond N7-H···O3 2.06 Å,2.4
4,C1-C2-C4-C5 159°; C2-C4-C5-C6 -83°; C4-C5-C6-N7 153°; C5-C6-N7-H20 -58°; C5-C6-C10-F11 62°,2.5
5,C1-C2-C4-C5 -174°; C2-C4-C5-C6 82°; C4-C5-C6-N7 -40°; C5-C6-N7-H20 -168°; C5-C6-C10-F11 61°; hydrogen bond N7-H···O3 2.18 Å,6.5